**Conformers (calculated, gas phase, atoms numbered as in the SMILES, hydrogens last, from a machine-learned potential, ±0.1 kcal/mol)**

CC#CC(=O)CC(=O)B(O)O

{"conformer": "1", "shape": "C3-C4-C6-C7 110°; C4-C6-C7-O8 -120°; C6-C7-B9-O10 167°; C7-B9-O10-H17 3°; C7-B9-O11-H18 -11°; hydrogen bond O10-H···O8 2.27 Å; hydrogen bond O11-H···O5 1.87 Å", "energy_above_the_lowest_kcal_per_mol": 0.00}
{"conformer": "2", "shape": "C3-C4-C6-C7 -112°; C4-C6-C7-O8 121°; C6-C7-B9-O10 -167°; C7-B9-O10-H17 -2°; C7-B9-O11-H18 11°; hydrogen bond O10-H···O8 2.27 Å; hydrogen bond O11-H···O5 1.87 Å", "energy_above_the_lowest_kcal_per_mol": 0.00}
{"conformer": "3", "shape": "C3-C4-C6-C7 114°; C4-C6-C7-O8 -122°; C6-C7-B9-O10 167°; C7-B9-O10-H17 3°; C7-B9-O11-H18 -11°; hydrogen bond O10-H···O8 2.27 Å; hydrogen bond O11-H···O5 1.86 Å", "energy_above_the_lowest_kcal_per_mol": 0.01}
{"conformer": "4", "shape": "C3-C4-C6-C7 -169°; C4-C6-C7-O8 137°; C6-C7-B9-O10 -50°; C7-B9-O10-H17 -180°; C7-B9-O11-H18 180°", "energy_above_the_lowest_kcal_per_mol": 6.49}

18
CC#CC(=O)CC(=O)B(O)O conformer 1, 0.00 kcal/mol
C -2.005 -2.794 2.170
C -1.605 -1.708 1.287
C -1.283 -0.820 0.532
C -0.854 0.251 -0.329
O -1.223 0.329 -1.488
C 0.103 1.259 0.267
C 1.501 1.142 -0.345
O 2.445 0.886 0.382
B 1.798 1.432 -1.918
O 3.100 1.556 -2.249
O 0.842 1.577 -2.850
H -1.566 -3.729 1.830
H -1.676 -2.605 3.189
H -3.087 -2.904 2.164
H -0.285 2.249 0.019
H 0.183 1.144 1.344
H 3.650 1.405 -1.474
H -0.037 1.329 -2.530

18
CC#CC(=O)CC(=O)B(O)O conformer 2, 0.00 kcal/mol
C -1.282 -2.398 3.038
C -1.125 -1.393 1.997
C -1.004 -0.543 1.147
C -0.825 0.423 0.094
O -1.066 1.606 0.260
C -0.305 -0.103 -1.226
C 1.109 0.401 -1.525
O 2.004 -0.412 -1.679
B 1.458 1.976 -1.736
O 2.680 2.235 -2.249
O 0.608 2.979 -1.465
H -2.339 -2.557 3.245
H -0.841 -3.344 2.731
H -0.801 -2.067 3.956
H -0.299 -1.189 -1.247
H -0.966 0.287 -2.003
H 3.164 1.411 -2.370
H -0.170 2.688 -0.968

18
CC#CC(=O)CC(=O)B(O)O conformer 3, 0.01 kcal/mol
C -1.888 -2.201 2.889
C -1.508 -1.265 1.841
C -1.211 -0.491 0.961
C -0.799 0.433 -0.063
O -1.482 0.639 -1.052
C 0.530 1.126 0.142
C 1.571 0.708 -0.900
O 2.614 0.208 -0.518
B 1.393 0.985 -2.493
O 2.503 0.805 -3.239
O 0.250 1.398 -3.064
H -2.552 -2.967 2.495
H -1.008 -2.679 3.311
H -2.408 -1.672 3.687
H 0.932 0.930 1.132
H 0.348 2.196 0.014
H 3.224 0.496 -2.681
H -0.508 1.351 -2.463

18
CC#CC(=O)CC(=O)B(O)O conformer 4, 6.49 kcal/mol
C 3.829 -1.217 1.396
C 2.493 -0.765 1.033
C 1.376 -0.402 0.751
C 0.056 0.053 0.370
O -0.907 -0.085 1.101
C -0.065 0.700 -0.987
C -1.418 1.370 -1.161
O -1.490 2.474 -1.668
B -2.718 0.559 -0.691
O -2.803 -0.720 -1.156
O -3.654 1.226 0.024
H 4.587 -0.658 0.853
H 3.996 -1.089 2.463
H 3.942 -2.272 1.157
H 0.742 1.413 -1.155
H 0.034 -0.094 -1.735
H -3.579 -1.209 -0.879
H -4.420 0.713 0.283

CC#CC(=O)CC(=O)C#CC

{"conformer": "1", "shape": "C3-C4-C6-C7 56°; C4-C6-C7-O8 -123°", "energy_above_the_lowest_kcal_per_mol": 0.00}
{"conformer": "2", "shape": "C3-C4-C6-C7 -56°; C4-C6-C7-O8 123°", "energy_above_the_lowest_kcal_per_mol": 0.01}
{"conformer": "3", "shape": "C3-C4-C6-C7 56°; C4-C6-C7-O8 -124°", "energy_above_the_lowest_kcal_per_mol": 0.02}
{"conformer": "4", "shape": "C3-C4-C6-C7 174°; C4-C6-C7-O8 112°", "energy_above_the_lowest_kcal_per_mol": 0.66}
{"conformer": "5", "shape": "C3-C4-C6-C7 172°; C4-C6-C7-O8 112°", "energy_above_the_lowest_kcal_per_mol": 0.67}

19
CC#CC(=O)CC(=O)C#CC conformer 1, 0.00 kcal/mol
C -0.055 -3.249 -1.788
C 0.258 -1.832 -1.661
C 0.540 -0.662 -1.559
C 0.774 0.760 -1.410
O 1.885 1.242 -1.401
C -0.480 1.603 -1.271
C -1.345 1.144 -0.112
O -2.499 0.807 -0.255
C -0.684 1.140 1.178
C -0.057 1.146 2.210
C 0.680 1.147 3.466
H 0.632 -3.845 -1.191
H -1.072 -3.448 -1.458
H 0.038 -3.559 -2.827
H -1.078 1.523 -2.179
H -0.167 2.634 -1.111
H 1.592 0.562 3.365
H 0.079 0.723 4.267
H 0.957 2.163 3.738

19
CC#CC(=O)CC(=O)C#CC conformer 2, 0.01 kcal/mol
C 1.136 2.817 -2.112
C 1.251 1.900 -0.988
C 1.347 1.155 -0.041
C 1.445 0.182 1.027
O 1.412 0.491 2.197
C 1.597 -1.257 0.569
C 0.464 -1.679 -0.348
O 0.655 -2.108 -1.463
C -0.863 -1.531 0.215
C -1.935 -1.365 0.748
C -3.239 -1.171 1.366
H 2.126 3.133 -2.438
H 0.639 2.333 -2.950
H 0.569 3.701 -1.829
H 1.603 -1.887 1.458
H 2.528 -1.368 0.015
H -3.955 -1.895 0.982
H -3.608 -0.171 1.146
H -3.171 -1.281 2.446

19
CC#CC(=O)CC(=O)C#CC conformer 3, 0.02 kcal/mol
C -1.977 3.114 -0.044
C -1.307 2.005 0.621
C -0.738 1.097 1.179
C -0.103 -0.058 1.781
O 0.854 0.033 2.517
C -0.729 -1.392 1.419
C -0.771 -1.608 -0.082
O -1.800 -1.842 -0.677
C 0.513 -1.516 -0.747
C 1.618 -1.411 -1.224
C 2.940 -1.282 -1.821
H -1.922 2.989 -1.124
H -1.514 4.061 0.222
H -3.027 3.145 0.241
H -0.130 -2.174 1.885
H -1.754 -1.429 1.786
H 3.093 -0.262 -2.167
H 3.713 -1.517 -1.092
H 3.042 -1.952 -2.672

19
CC#CC(=O)CC(=O)C#CC conformer 4, 0.66 kcal/mol
C -0.656 4.453 -0.456
C -0.794 3.007 -0.348
C -0.926 1.811 -0.236
C -1.069 0.370 -0.148
O -1.657 -0.168 0.763
C -0.449 -0.404 -1.295
C -0.505 -1.899 -1.071
O -1.203 -2.619 -1.751
C 0.341 -2.412 -0.014
C 1.048 -2.803 0.884
C 1.876 -3.300 1.975
H -0.473 4.891 0.522
H 0.167 4.715 -1.117
H -1.571 4.885 -0.858
H 0.585 -0.077 -1.416
H -0.992 -0.163 -2.209
H 1.503 -4.259 2.327
H 2.903 -3.431 1.642
H 1.871 -2.597 2.805

CC#CC(=O)CC(=O)C(C)(C)C

{"conformer": "1", "shape": "C3-C4-C6-C7 52°; C4-C6-C7-O8 -91°; C6-C7-C9-C10 -48°", "energy_above_the_lowest_kcal_per_mol": 0.00}
{"conformer": "2", "shape": "C3-C4-C6-C7 -53°; C4-C6-C7-O8 90°; C6-C7-C9-C10 49°", "energy_above_the_lowest_kcal_per_mol": 0.02}
{"conformer": "3", "shape": "C3-C4-C6-C7 66°; C4-C6-C7-O8 -108°; C6-C7-C9-C10 151°", "energy_above_the_lowest_kcal_per_mol": 0.27}
{"conformer": "4", "shape": "C3-C4-C6-C7 -180°; C4-C6-C7-O8 89°; C6-C7-C9-C10 45°", "energy_above_the_lowest_kcal_per_mol": 0.42}
{"conformer": "5", "shape": "C3-C4-C6-C7 -178°; C4-C6-C7-O8 87°; C6-C7-C9-C10 168°", "energy_above_the_lowest_kcal_per_mol": 0.43}

CC#CC(=O)CC(=O)C=O

{"conformer": "1", "shape": "C3-C4-C6-C7 177°; C4-C6-C7-O8 112°; C6-C7-C9-O10 -16°", "energy_above_the_lowest_kcal_per_mol": 0.00}
{"conformer": "2", "shape": "C3-C4-C6-C7 175°; C4-C6-C7-O8 113°; C6-C7-C9-O10 -16°", "energy_above_the_lowest_kcal_per_mol": 0.00}
{"conformer": "3", "shape": "C3-C4-C6-C7 -33°; C4-C6-C7-O8 121°; C6-C7-C9-O10 0°", "energy_above_the_lowest_kcal_per_mol": 1.44}
{"conformer": "4", "shape": "C3-C4-C6-C7 -74°; C4-C6-C7-O8 -6°; C6-C7-C9-O10 -2°", "energy_above_the_lowest_kcal_per_mol": 1.45}

16
CC#CC(=O)CC(=O)C=O conformer 1, 0.00 kcal/mol
C -3.704 -0.688 -0.194
C -2.318 -0.243 -0.256
C -1.175 0.140 -0.338
C 0.200 0.582 -0.382
O 0.652 1.230 -1.302
C 1.052 0.200 0.812
C 2.470 0.653 0.585
O 3.016 1.524 1.218
C 3.254 -0.073 -0.498
O 2.888 -1.127 -0.952
H -3.932 -1.320 -1.049
H -3.890 -1.253 0.717
H -4.373 0.170 -0.215
H 0.654 0.670 1.710
H 1.011 -0.884 0.933
H 4.194 0.421 -0.789

16
CC#CC(=O)CC(=O)C=O conformer 2, 0.00 kcal/mol
C -1.775 -2.809 -1.776
C -0.926 -1.748 -1.252
C -0.199 -0.880 -0.831
C 0.637 0.175 -0.305
O 1.842 0.185 -0.444
C -0.083 1.290 0.425
C 0.929 2.239 1.012
O 1.086 3.379 0.649
C 1.775 1.707 2.159
O 1.477 0.708 2.763
H -1.293 -3.776 -1.651
H -2.734 -2.826 -1.263
H -1.954 -2.652 -2.838
H -0.729 1.825 -0.270
H -0.698 0.851 1.212
H 2.644 2.334 2.413

16
CC#CC(=O)CC(=O)C=O conformer 3, 1.44 kcal/mol
C 1.530 -0.248 -2.606
C 1.255 -0.355 -1.180
C 1.059 -0.445 0.009
C 0.726 -0.551 1.416
O 1.565 -0.594 2.284
C -0.759 -0.666 1.731
C -1.642 0.093 0.775
O -2.513 -0.407 0.102
C -1.420 1.596 0.677
O -0.580 2.162 1.329
H 2.432 0.336 -2.775
H 1.676 -1.238 -3.033
H 0.701 0.229 -3.123
H -0.901 -0.303 2.748
H -1.039 -1.718 1.677
H -2.090 2.109 -0.030

16
CC#CC(=O)CC(=O)C=O conformer 4, 1.45 kcal/mol
C -2.918 -0.691 1.678
C -1.565 -0.881 1.175
C -0.448 -1.066 0.753
C 0.897 -1.236 0.244
O 1.426 -2.320 0.149
C 1.611 0.035 -0.159
C 1.071 0.596 -1.449
O 0.249 0.056 -2.151
C 1.631 1.943 -1.891
O 2.430 2.558 -1.232
H -2.959 0.161 2.354
H -3.600 -0.503 0.851
H -3.257 -1.576 2.211
H 1.520 0.801 0.613
H 2.673 -0.175 -0.290
H 1.238 2.298 -2.856